Calculated positions (Å) and forces (eV/Å, ±0.009), distorted molecules. Atoms in the order of the SMILES, hydrogens last

**C=CCC/C=C\C(F)F**

Energy above the relaxed shape: 0.228 eV

atom	x (Å)	y (Å)	z (Å)	Fx (eV/Å)	Fy (eV/Å)	Fz (eV/Å)
C1	1.901	1.071	-1.623	1.418	-0.294	0.349
C2	0.961	0.211	-1.330	-1.541	-1.414	0.357
C3	-0.513	0.523	-1.501	0.219	-1.354	0.207
C4	-1.288	0.528	-0.163	-0.107	-0.907	-1.347
C5	-1.363	-0.852	0.414	0.338	-0.305	0.854
C6	-0.622	-1.324	1.442	-1.391	0.699	-1.713
C7	0.388	-0.564	2.146	0.029	1.086	0.767
F8	1.562	-1.187	2.107	1.257	-0.739	-0.257
F9	0.089	-0.455	3.470	-0.389	-0.103	0.527
H10	1.714	2.038	-1.994	-0.277	1.000	-0.418
H11	2.923	0.789	-1.436	0.266	0.131	-0.122
H12	1.244	-0.791	-0.939	-0.321	0.798	-0.257
H13	-0.616	1.452	-1.996	-0.035	1.175	-0.300
H14	-0.987	-0.194	-2.190	0.185	-0.075	0.288
H15	-0.826	1.231	0.472	0.481	0.696	0.912
H16	-2.286	0.882	-0.375	-0.377	0.085	0.042
H17	-2.078	-1.547	-0.041	0.262	0.327	0.084
H18	-0.777	-2.311	1.765	-0.053	-1.173	0.441
H19	0.531	0.445	1.808	0.034	0.370	-0.416

**COC[C@H]1C[C@H]1/C=C/B(O)O**

Energy above the relaxed shape: 1.028 eV

atom	x (Å)	y (Å)	z (Å)	Fx (eV/Å)	Fy (eV/Å)	Fz (eV/Å)
C1	1.823	0.334	2.470	1.392	2.018	-2.993
O2	0.723	-0.381	2.078	-1.128	-1.043	-0.532
C3	-0.347	0.436	1.631	0.398	0.591	1.564
C4	-1.518	-0.376	1.256	-0.066	-0.210	-0.226
C5	-2.417	0.124	0.158	2.719	0.594	-0.509
C6	-1.462	-1.076	-0.096	-2.665	0.745	1.763
C7	-0.295	-0.978	-0.878	0.561	4.065	-4.772
C8	-0.043	0.022	-1.876	-1.545	-1.192	2.190
B9	1.267	0.048	-2.728	1.451	-1.042	1.539
O10	1.432	0.813	-3.805	-1.765	1.818	-1.575
O11	2.443	-0.651	-2.342	-1.652	0.926	-0.904
H12	1.624	0.989	3.284	-0.204	0.601	0.876
H13	2.193	1.038	1.543	-0.625	-1.449	2.060
H14	2.627	-0.338	2.702	0.242	-0.320	0.141
H15	-0.576	1.142	2.443	-0.311	-0.153	0.066
H16	-0.037	1.077	0.834	0.438	0.225	-0.943
H17	-1.977	-0.936	2.055	-0.026	-0.035	0.095
H18	-2.167	1.120	-0.295	-0.326	-1.236	0.490
H19	-3.420	-0.109	0.271	-1.674	-0.261	-0.044
H20	-1.986	-2.024	-0.067	0.226	-0.096	-0.171
H21	0.350	-1.784	-0.911	1.395	-1.591	0.403
H22	-0.837	0.845	-2.037	1.270	-1.390	0.412
H23	0.608	1.340	-4.032	1.758	-1.166	0.451
H24	2.242	-1.107	-1.537	0.141	-0.401	0.618

**O[C@H](/C=C\[C@H]1CO1)c1ccc(C(F)(F)F)cc1**

Energy above the relaxed shape: 2.861 eV

atom	x (Å)	y (Å)	z (Å)	Fx (eV/Å)	Fy (eV/Å)	Fz (eV/Å)
O1	0.601	0.400	-2.099	6.630	-4.467	10.871
C2	-0.262	0.207	-0.823	-1.612	3.133	-6.343
C3	-0.772	1.610	-0.445	-0.059	-1.977	-0.184
C4	-1.854	2.200	-0.938	1.018	0.147	-1.405
C5	-2.501	1.821	-2.211	-3.471	-3.504	4.464
C6	-2.363	2.350	-3.450	2.991	3.487	-3.871
O7	-1.813	1.056	-3.248	-0.527	0.025	0.709
C8	0.453	-0.484	0.165	2.495	-1.185	0.714
C9	-0.199	-0.912	1.251	-5.487	-0.282	3.002
C10	0.276	-1.582	2.370	-0.760	0.362	-0.513
C11	1.597	-1.860	2.268	4.034	-0.617	2.250
C12	2.396	-2.472	3.443	-4.166	-3.983	-1.695
F13	1.494	-3.103	4.316	0.720	0.734	-0.623
F14	3.090	-1.698	4.117	2.215	3.044	2.144
F15	3.191	-3.473	3.025	0.142	0.016	-0.297
C16	2.451	-1.444	1.254	-1.734	0.698	-3.582
C17	1.786	-0.788	0.099	2.113	-1.205	2.922
H18	0.134	0.679	-2.719	-7.064	3.832	-8.182
H19	-1.117	-0.343	-1.253	0.246	-0.094	0.705
H20	-0.231	2.058	0.325	0.601	0.755	1.343
H21	-2.154	3.145	-0.554	-0.219	0.658	0.310
H22	-3.569	1.415	-2.001	1.693	0.381	-0.458
H23	-3.166	2.440	-4.135	-0.688	-0.102	-0.445
H24	-1.547	3.121	-3.609	-1.079	-0.783	0.136
H25	-1.330	-0.719	1.312	1.613	-0.057	-0.319
H26	-0.350	-1.854	3.246	0.605	0.202	-0.965
H27	3.513	-1.762	1.145	-1.073	0.445	0.447
H28	2.343	-0.500	-0.734	0.825	0.335	-1.132